Reaction energies, computed (isolated molecules, 298.15 K, ±3 kJ/mol)

{"reaction": "COCC1C=C1C + O (water) ⇌ COCC1C(C)C1O", "type": "addition of water to the C=C bond", "heat_of_reaction_kj_per_mol": -128, "delta_g_kj_per_mol": -75}
{"reaction": "COCC1C=C1C + ClCl (chlorine) ⇌ COCC1C=C1CCl + Cl (hydrogen chloride)", "type": "chlorination of a saturated carbon", "heat_of_reaction_kj_per_mol": -109, "delta_g_kj_per_mol": -107}
{"reaction": "O=CC1CC(C(F)(F)F)OC1=O + C (methane) ⇌ CC1CC(C=O)C(=O)O1 + FC(F)F (fluoroform)", "type": "exchange of groups with methane", "heat_of_reaction_kj_per_mol": 13, "delta_g_kj_per_mol": 5}
{"reaction": "O=CC1CC(C(F)(F)F)OC1=O + O (water) ⇌ O=C1OC(C(F)(F)F)CC1C(O)O", "type": "hydration of the carbonyl group", "heat_of_reaction_kj_per_mol": -46, "delta_g_kj_per_mol": 4}
{"reaction": "CCC1CCN(C(C)C)C1 + ClCl (chlorine) ⇌ CCC1CCN(C(C)C)C1Cl + Cl (hydrogen chloride)", "type": "chlorination of a saturated carbon", "heat_of_reaction_kj_per_mol": -160, "delta_g_kj_per_mol": -156}
{"reaction": "CCC1CCN(C(C)C)C1 + C (methane) ⇌ CC (ethane) + CC1CCN(C(C)C)C1", "type": "exchange of groups with methane", "heat_of_reaction_kj_per_mol": 12, "delta_g_kj_per_mol": 8}
{"reaction": "CS(=O)COC(=O)OCc1ccc(C#N)cc1 + ClCl (chlorine) ⇌ CS(=O)COC(=O)OCc1ccc(C#N)c(Cl)c1 + Cl (hydrogen chloride)", "type": "chlorination of the aromatic ring", "heat_of_reaction_kj_per_mol": -114, "delta_g_kj_per_mol": -113}
{"reaction": "CS(=O)COC(=O)OCc1ccc(C#N)cc1 + C (methane) ⇌ COC(=O)OCS(C)=O + Cc1ccc(C#N)cc1", "type": "exchange of groups with methane", "heat_of_reaction_kj_per_mol": 13, "delta_g_kj_per_mol": -9}